Computed bonds broken and formed (isolated molecules, 298.15 K, bond dissociation enthalpies in kJ/mol, ±2 kJ/mol):

O=CC1COC(S)C1 + chlorine, ClCl -> hydrogen chloride, Cl + O=CC1COC(S)(Cl)C1
Broken: H-C in O=CC1COC(S)C1 392, Cl-Cl in chlorine, ClCl 242
Formed: H-Cl in hydrogen chloride, Cl 431, C-Cl in O=CC1COC(S)(Cl)C1 326
ΔH = 634 - 757 = -123 kJ/mol